Isomers (calculated, isolated molecules, 298.15 K)

C9H8O2 (±0.2 kcal/mol):

isomer	relative enthalpy (kcal/mol)
CC#C[C@@H]1O[C@@H]1c1ccco1	0.0
CC#C[C@@H]1O[C@H]1c1ccco1	0.0

C6H5NO4 (±0.2 kcal/mol):

isomer	relative enthalpy (kcal/mol)
N#C/C(O)=C\C(=O)CC(=O)O	9.0
N#C/C(O)=C/C(=O)CC(=O)O	0.0

C5H5F2NO3 (±0.2 kcal/mol):

isomer	relative enthalpy (kcal/mol)
O=C1NC(=O)[C@@H](C(F)F)[C@H]1O	2.1
O=C1NC(=O)[C@@H](C(F)F)[C@@H]1O	0.0

C5H9NO3 (±0.4 kcal/mol):

isomer	relative enthalpy (kcal/mol)
CN[C@@H](C(=O)O)[C@H]1CO1	38.1
C=CCN[C@@H](O)C(=O)O	22.9
CC(=O)CNCC(=O)O	9.5
CC(=O)C[C@@H](N)C(=O)O	0.0

C8H11NO3 (±0.2 kcal/mol):

isomer	relative enthalpy (kcal/mol)
CC(=O)C/C=C\C(=O)CC(N)=O	0.1
CC(=O)C/C=C/C(=O)CC(N)=O	0.0

C5H11NOSi (±0.18 kcal/mol):

isomer	relative enthalpy (kcal/mol)
C=C[C@@H](N)O/C=C\[SiH3]	1.2
C=C[C@@H](N)O/C=C/[SiH3]	0.0

C4H7NO2S (±0.18 kcal/mol):

isomer	relative enthalpy (kcal/mol)
NC(=O)/C=C/[C@@H](O)S	0.1
NC(=O)/C=C\[C@@H](O)S	0.0

C10H19N3O (±0.2 kcal/mol):

isomer	relative enthalpy (kcal/mol)
O/N=C\N1CC[C@@H]2NCCCCC[C@H]21	3.4
O/N=C\N1CC[C@@H]2NCCCCC[C@@H]21	3.4
O/N=C/N1CC[C@@H]2NCCCCC[C@H]21	2.5
O/N=C/N1CC[C@@H]2NCCCCC[C@@H]21	0.0